## Enthalpies of isomers (computed, gas phase, 298.15 K, ±0.3 kcal/mol)

### C13H15BO4S

| isomer | relative enthalpy (kcal/mol) |
| --- | --- |
| C#C[C@@H]1C[C@@H](OC(=O)c2cccs2)CC[C@H]1B(O)O | 0.0 |
| C#C[C@@H]1C[C@@H](OC(=O)c2cccs2)CC[C@@H]1B(O)O | 2.2 |
| C#C[C@@H]1C[C@H](OC(=O)c2cccs2)CC[C@@H]1B(O)O | 0.4 |
| C#C[C@@H]1C[C@H](OC(=O)c2cccs2)CC[C@H]1B(O)O | 0.2 |

### C10H8F3NO2

| isomer | relative enthalpy (kcal/mol) |
| --- | --- |
| O=C(COC(F)(F)F)/N=C/c1ccccc1 | 0.0 |
| O=C(COC(F)(F)F)/N=C\c1ccccc1 | 3.1 |